A relaxed molecule, computed positions (Å). Atoms in no particular order

atom x y z
O1 -0.523 1.837 -0.769
C2 -0.046 -1.977 0.602
H3 -1.099 -0.446 -0.384
O4 -2.142 -2.806 -0.152
H5 1.546 1.818 -0.879
C6 -0.655 3.141 -1.295
H7 0.101 3.331 -2.060
C8 0.864 0.242 0.354
C9 -1.109 -3.025 0.409
C10 0.728 1.651 -0.168
H11 0.079 -4.164 1.321
H12 -0.558 3.894 -0.508
O13 1.903 -0.054 0.955
C14 -0.198 -0.717 0.137
H15 0.880 2.335 0.676
O16 1.028 -2.414 1.260
O17 -0.798 -4.222 0.920
H18 1.643 -1.634 1.318
H19 -1.642 3.208 -1.739

SMILES: COCC(=O)/C=C(\O)C(=O)O